Computed positions (Å), a molecule relaxed and distorted. Atoms in the order of the SMILES, hydrogens last

## C/N=C(\C)Oc1ccccc1

1822 meV higher:
atom x y z
C1 0.351 0.799 2.982
N2 0.172 0.359 1.544
C3 0.931 -0.546 1.114
C4 1.811 -1.500 1.909
O5 0.737 -1.019 -0.212
C6 -0.043 -0.319 -1.072
C7 0.526 0.354 -2.095
C8 -0.358 1.015 -3.079
C9 -1.722 0.901 -2.779
C10 -2.272 0.145 -1.763
C11 -1.492 -0.444 -0.993
H12 0.026 -0.066 3.543
H13 1.418 1.010 3.132
H14 -0.218 1.600 3.150
H15 1.332 -1.849 2.717
H16 2.234 -2.213 1.210
H17 2.662 -0.866 2.183
H18 1.575 0.447 -2.205
H19 0.068 1.614 -3.837
H20 -2.304 1.291 -3.566
H21 -3.329 0.083 -1.795
H22 -1.924 -1.007 -0.084

Relaxed:
atom x y z
C1 0.365 0.755 2.906
N2 0.205 0.393 1.507
C3 0.867 -0.597 1.093
C4 1.816 -1.462 1.863
O5 0.785 -1.007 -0.207
C6 -0.077 -0.320 -1.053
C7 0.480 0.410 -2.089
C8 -0.359 1.031 -3.009
C9 -1.738 0.923 -2.882
C10 -2.280 0.185 -1.833
C11 -1.452 -0.442 -0.913
H12 0.052 -0.050 3.573
H13 1.401 1.007 3.146
H14 -0.250 1.625 3.116
H15 1.308 -1.907 2.718
H16 2.213 -2.249 1.231
H17 2.639 -0.861 2.248
H18 1.555 0.479 -2.170
H19 0.069 1.599 -3.824
H20 -2.388 1.405 -3.597
H21 -3.353 0.098 -1.731
H22 -1.856 -1.012 -0.090